**Computed conformers (gas phase, atoms numbered as in the SMILES, hydrogens last, machine-learned potential, ±0.4 kJ/mol)**

**C[Si](C)(C)[C@H](N[C@H]1CCNc2nnoc2CC1)c1c[nH]nn1**

conformer: shape | ΔE (kJ/mol)
1: C1-Si2-C5-N6 -69°; Si2-C5-N6-C7 171°; C5-N6-C7-C8 153°; Si2-C5-C18-C19 -97° | 0.00
2: C1-Si2-C5-N6 171°; Si2-C5-N6-C7 171°; C5-N6-C7-C8 155°; Si2-C5-C18-C19 -98° | 11.22
3: C1-Si2-C5-N6 176°; Si2-C5-N6-C7 170°; C5-N6-C7-C8 173°; Si2-C5-C18-C19 -117° | 15.18
4: C1-Si2-C5-N6 53°; Si2-C5-N6-C7 174°; C5-N6-C7-C8 158°; Si2-C5-C18-C19 82° | 18.31
5: C1-Si2-C5-N6 58°; Si2-C5-N6-C7 144°; C5-N6-C7-C8 64°; Si2-C5-C18-C19 90° | 18.89

**C[Si](C)(C)[C@H](NS(=O)(=O)c1ncno1)S[C@H]1CC[C@@H]1N**

1: C1-Si2-C5-N6 53°; Si2-C5-N6-S7 106°; C5-N6-S7-O8 -44°; N6-S7-C10-N11 -86°; Si2-C5-S15-C16 167°; hydrogen bond N6-H···N20 2.00 Å | 0.00
2: C1-Si2-C5-N6 -143°; Si2-C5-N6-S7 -60°; C5-N6-S7-O8 18°; N6-S7-C10-N11 -113°; Si2-C5-S15-C16 -161°; hydrogen bond N6-H···N20 1.89 Å | 1.33
3: C1-Si2-C5-N6 -170°; Si2-C5-N6-S7 150°; C5-N6-S7-O8 -30°; N6-S7-C10-N11 41°; Si2-C5-S15-C16 -143° | 12.57
4: C1-Si2-C5-N6 -173°; Si2-C5-N6-S7 126°; C5-N6-S7-O8 159°; N6-S7-C10-N11 101°; Si2-C5-S15-C16 -165° | 14.89
5: C1-Si2-C5-N6 -154°; Si2-C5-N6-S7 -58°; C5-N6-S7-O8 -174°; N6-S7-C10-N11 116°; Si2-C5-S15-C16 -155° | 17.19

**C[Si](C)(C)[C@H](NS(=O)(=O)c1ncno1)S[C@@H]1CC[C@@H]1N**

1: C1-Si2-C5-N6 171°; Si2-C5-N6-S7 142°; C5-N6-S7-O8 177°; N6-S7-C10-N11 73°; Si2-C5-S15-C16 50°; hydrogen bond N6-H···N20 1.91 Å; hydrogen bond N20-H···N11 2.28 Å | 0.00
2: C1-Si2-C5-N6 51°; Si2-C5-N6-S7 140°; C5-N6-S7-O8 8°; N6-S7-C10-N11 93°; Si2-C5-S15-C16 47°; hydrogen bond N6-H···N20 1.92 Å | 17.75
3: C1-Si2-C5-N6 -53°; Si2-C5-N6-S7 110°; C5-N6-S7-O8 -176°; N6-S7-C10-N11 -92°; Si2-C5-S15-C16 -165° | 20.57
4: C1-Si2-C5-N6 -51°; Si2-C5-N6-S7 124°; C5-N6-S7-O8 24°; N6-S7-C10-N11 -82°; Si2-C5-S15-C16 -166° | 30.45
5: C1-Si2-C5-N6 59°; Si2-C5-N6-S7 163°; C5-N6-S7-O8 -173°; N6-S7-C10-N11 -126°; Si2-C5-S15-C16 -101° | 31.58

**C[Si](C)(C)[C@H](Nc1nncs1)c1ccc2ccccc2c1**

1: C1-Si2-C5-N6 -57°; Si2-C5-N6-C7 163°; C5-N6-C7-N8 -154°; Si2-C5-C12-C13 -89° | 0.00
2: C1-Si2-C5-N6 -61°; Si2-C5-N6-C7 164°; C5-N6-C7-N8 -160°; Si2-C5-C12-C13 -89° | 0.19
3: C1-Si2-C5-N6 57°; Si2-C5-N6-C7 168°; C5-N6-C7-N8 -17°; Si2-C5-C12-C13 -86° | 5.01
4: C1-Si2-C5-N6 178°; Si2-C5-N6-C7 167°; C5-N6-C7-N8 -17°; Si2-C5-C12-C13 82° | 6.34
5: C1-Si2-C5-N6 -32°; Si2-C5-N6-C7 -48°; C5-N6-C7-N8 8°; Si2-C5-C12-C13 -90° | 8.76

**C[Si](C)(C)[C@H](O)[C@H]1CC[C@H]2CC[C@]21B(O)O**

1: C1-Si2-C5-O6 49°; Si2-C5-O6-H27 -44°; Si2-C5-C7-C8 -62°; C12-C13-B14-O15 134°; C13-B14-O15-H38 -9°; hydrogen bond O15-H···O6 1.94 Å | 0.00
2: C1-Si2-C5-O6 65°; Si2-C5-O6-H27 -72°; Si2-C5-C7-C8 -179°; C12-C13-B14-O15 -18°; C13-B14-O15-H38 -174° | 1.00
3: C1-Si2-C5-O6 -167°; Si2-C5-O6-H27 59°; Si2-C5-C7-C8 90°; C12-C13-B14-O15 -20°; C13-B14-O15-H38 -176° | 5.41
4: C1-Si2-C5-O6 -180°; Si2-C5-O6-H27 50°; Si2-C5-C7-C8 -66°; C12-C13-B14-O15 -161°; C13-B14-O15-H38 -177° | 11.14

**C[Si](C)(C)[C@H](O)[C@H]1CC[C@@H]2CC[C@@]21B(O)O**

1: C1-Si2-C5-O6 164°; Si2-C5-O6-H27 -64°; Si2-C5-C7-C8 61°; C12-C13-B14-O15 -11°; C13-B14-O15-H38 178°; hydrogen bond O16-H···O6 1.81 Å | 0.00
2: C1-Si2-C5-O6 -72°; Si2-C5-O6-H27 141°; Si2-C5-C7-C8 63°; C12-C13-B14-O15 -57°; C13-B14-O15-H38 173°; hydrogen bond O6-H···O15 2.07 Å | 13.11
3: C1-Si2-C5-O6 -172°; Si2-C5-O6-H27 175°; Si2-C5-C7-C8 169°; C12-C13-B14-O15 162°; C13-B14-O15-H38 -177° | 16.27
4: C1-Si2-C5-O6 166°; Si2-C5-O6-H27 160°; Si2-C5-C7-C8 64°; C12-C13-B14-O15 -35°; C13-B14-O15-H38 -179°; hydrogen bond O6-H···O16 2.00 Å | 17.18
5: C1-Si2-C5-O6 47°; Si2-C5-O6-H27 -68°; Si2-C5-C7-C8 61°; C12-C13-B14-O15 -29°; C13-B14-O15-H38 -177° | 23.61